## Isomers (calculated, isolated molecules, 298.15 K)

### C19H22N2O2 (±0.3 kcal/mol)

isomer: ΔH relative to the lowest isomer listed (kcal/mol)
- C#C[C@@]1(CNc2cc(C#N)cc(O)c2O)CC[C@H]2CCCC[C@H]21: 1.6
- C#C[C@@]1(CNc2cc(C#N)cc(O)c2O)CC[C@@H]2CCCC[C@@H]21: 0.6
- C#C[C@@]1(CNc2cc(C#N)cc(O)c2O)CC[C@@H]2CCCC[C@H]21: 0.0
- C#C[C@@]1(CNc2cc(C#N)cc(O)c2O)CC[C@H]2CCCC[C@@H]21: 0.9

### C8H6ClF3N2O (±0.7 kcal/mol)

- O=C(NCl)Nc1ccc(C(F)(F)F)cc1: 22.8
- CC(=O)Nc1cc(C(F)(F)F)cc(Cl)n1: 0.0

### C8H8N2S2 (±0.5 kcal/mol)

- CSc1nc2ccc(S)cc2[nH]1: 0.0
- CSc1cc2cnc(N)cc2s1: 1.3
- CSc1ccc2nc(S)[nH]c2c1: 2.1
- C#CCNC(=S)Nc1cccs1: 54.0

### C12H17ClN4O3S2 (±0.3 kcal/mol)

- CO/C=C(/N)[C@@H](OCn1cc(Cl)nn1)C(=O)[C@@H]1CCSCS1: 1.7
- CO/C=C(\N)[C@@H](OCn1cc(Cl)nn1)C(=O)[C@@H]1CCSCS1: 1.4
- CO/C=C(\N)[C@@H](OCn1cc(Cl)nn1)C(=O)[C@H]1CCSCS1: 0.0